## Bonds broken and formed, computed (isolated molecules, 298.15 K, bond dissociation enthalpies in kcal/mol, machine-learned potential, ±0.6 kcal/mol)

CN(C)c1cc2cccc(C(F)(F)F)c2[nH]1 + water, O -> CN(C)c1cc2cccc(O)c2[nH]1 + fluoroform, FC(F)F
Broken: C-C in CN(C)c1cc2cccc(C(F)(F)F)c2[nH]1 113.2, O-H in water, O 118.6
Formed: C-O in CN(C)c1cc2cccc(O)c2[nH]1 111.9, C-H in fluoroform, FC(F)F 106.6
ΔH = 231.8 - 218.5 = 13.3 kcal/mol